Geometry, computed (isolated molecules, Å, at the energy minimum)

34
C15H12N6O
H 1.159 -0.443 -1.605
C -0.158 -1.982 0.977
C -1.385 -2.137 -2.445
H 0.024 -4.261 -0.332
C -0.423 -3.480 -0.918
H 0.998 -0.160 5.652
H 2.816 1.317 -2.100
C 2.358 3.939 -2.278
N -1.431 -0.036 -1.069
H -1.001 -0.129 0.869
O 0.436 -2.839 1.595
C -0.065 1.079 4.320
H 0.965 -1.945 3.809
C 0.058 3.262 -1.762
N -0.486 -0.768 1.458
N 3.137 4.764 -2.513
N -0.515 0.935 3.094
C 0.853 0.593 -1.644
N -0.572 -2.224 -0.364
H -1.901 2.545 -1.289
H -0.175 1.961 4.926
C -1.168 -1.396 -1.317
C 1.784 1.582 -1.925
C -0.922 -3.460 -2.188
H -2.381 0.236 -1.266
C -0.479 0.938 -1.419
H -0.951 -4.295 -2.864
C -0.143 -0.331 2.734
H -0.244 4.298 -1.808
C 1.394 2.920 -1.987
N 0.571 -0.033 4.753
C -0.870 2.278 -1.477
C 0.533 -0.967 3.739
H -1.816 -1.758 -3.356

Structure: N#Cc1ccc(Nc2cccn2C(=O)Nc2c[nH]cn2)cc1

29
C11H13O4P
C -0.821 -0.374 -0.409
C -2.679 3.533 3.672
H -0.820 3.376 1.085
H 0.039 2.526 2.346
C 2.902 -2.620 0.046
C 1.951 -0.683 -3.933
C -2.666 -0.686 1.068
C -0.939 2.627 1.869
H 2.617 0.125 -3.644
O 2.256 0.133 -1.029
O 1.613 -2.294 -0.494
C -2.382 0.535 1.675
H 2.374 -1.247 -4.757
H -2.995 0.893 2.490
H 0.320 1.416 -0.184
C -1.885 -1.153 0.021
H 0.979 -0.284 -4.219
H 3.520 -3.072 -0.727
H 3.382 -1.725 0.434
C -1.311 1.302 1.234
C -0.525 0.845 0.176
C -1.893 3.123 2.856
H -3.501 -1.277 1.416
P 1.481 -1.038 -1.420
O -0.088 -0.848 -1.495
H -2.083 -2.097 -0.464
H -3.367 3.903 4.391
O 1.794 -1.608 -2.847
H 2.727 -3.332 0.844

Structure: C#CCc1cccc(OP(=O)(OC)OC)c1

15
C5H3N3O4
C 1.679 0.327 -1.939
H 0.718 1.923 -1.683
C -0.697 -1.035 1.227
O -1.800 2.317 0.793
H -1.325 -1.360 2.040
C 0.253 -1.852 0.620
N 1.022 -1.440 -0.386
O -2.427 0.794 2.214
N -1.752 1.208 1.283
O 1.415 1.594 -2.271
O 2.499 -0.342 -2.491
N -0.041 0.685 -0.283
H 0.401 -2.870 0.954
C -0.779 0.239 0.708
C 0.833 -0.189 -0.789

Structure: O=C(O)c1nccc([N+](=O)[O-])n1

9
C2H4ClNO
H 0.246 -2.093 -1.057
N 0.004 -1.459 -0.304
H -0.811 1.524 -0.056
O -0.593 0.330 1.607
H 0.829 1.403 0.578
C 0.206 -0.251 -0.578
H -0.631 -0.628 1.504
Cl 0.842 0.333 -2.099
C -0.092 0.841 0.405

Structure: N=C(Cl)CO

18
C6H11N
H 0.067 1.195 1.763
H -1.600 1.993 -1.911
N -0.254 -1.794 1.080
H -1.357 0.594 0.037
C 0.547 0.498 1.078
H -1.235 -1.661 -0.789
H 0.528 -1.613 -0.838
H -0.164 2.213 -3.053
H 0.600 -0.907 2.793
C -0.352 -1.279 -0.282
H 1.180 0.728 -1.682
H -1.151 -1.665 1.534
H 1.719 -1.289 1.491
H 1.508 0.929 0.798
C -0.338 0.259 -0.169
C 0.723 -0.903 1.712
C -0.574 1.759 -2.163
C 0.152 0.942 -1.401

Structure: C=C[C@@H]1CCNC1

34
C13H15N5O
H 0.797 4.534 -4.008
H 1.104 -1.803 6.368
C -0.328 0.019 -0.286
C 0.051 -0.958 0.811
C -1.160 0.550 -3.332
N -0.142 2.704 -3.770
H -2.333 -0.735 -0.301
C -1.540 -0.548 -1.029
H -1.722 0.887 -4.201
C 1.108 -2.867 4.461
C 0.911 0.206 -1.179
N 1.717 2.390 -1.765
C -0.123 1.591 -3.054
N 0.095 -0.442 2.065
H -1.253 -1.522 -1.430
H 0.307 0.311 4.856
C 0.785 3.614 -3.441
H -2.426 1.290 -1.752
H -0.587 0.985 0.158
H -0.115 0.532 2.184
N 0.806 -2.453 3.188
H -0.674 -0.394 -3.592
C 0.524 -0.687 4.519
H 1.033 -0.690 -1.792
O 0.313 -2.128 0.560
H 1.413 -3.878 4.654
C -2.106 0.322 -2.146
C 0.943 -1.797 5.305
C 0.837 1.433 -2.033
C 0.455 -1.140 3.223
H 0.817 -2.978 2.329
H 1.803 0.307 -0.561
N 1.694 3.516 -2.485
H -3.003 -0.169 -2.525

Structure: O=C(Nc1ccc[nH]1)[C@@H]1CCCc2ncnnc2C1